## Isomers (calculated, isolated molecules, 298.15 K, ±0.011 eV)

### C14H11ClO2

isomer: ΔH relative to the lowest isomer listed (eV)
O=C[C@@H](/C=C/c1ccc(Cl)cc1)c1ccco1: 0.000
O=C[C@@H](/C=C\c1ccc(Cl)cc1)c1ccco1: 0.049

### C12H17N

C=C[C@@H](N/C=C\C#CC)C1CCC1: 0.000
C=C[C@@H](N/C=C/C#CC)C1CCC1: 0.135